Reaction energies (calculated, gas phase, 298.15 K, from a machine-learned potential, ±2 kJ/mol)

reaction: type, heat of reaction (kJ/mol), ΔG (kJ/mol)
CSCSC + OO → CSCS(C)=O + O: oxidation of the sulfur atom with hydrogen peroxide, -216.0, -210.3
CSCSC + ClCl → CSC(Cl)SC + Cl: chlorination of a saturated carbon, -111.1, -110.8
CSCSC + ClCl → CSCSCCl + Cl: chlorination of a saturated carbon, -116.5, -114.9